Computed isomers (isolated molecules, 298.15 K)

C11H12N2O4 (±0.012 eV):

{"isomer": "N#CCC[C@H](O)[C@H](O)c1ccc([N+](=O)[O-])cc1", "delta_h_relative_to_the_lowest_isomer_listed_ev": 0.035}
{"isomer": "N#CCC[C@H](O)[C@@H](O)c1ccc([N+](=O)[O-])cc1", "delta_h_relative_to_the_lowest_isomer_listed_ev": 0.000}

C12H22N2O3S (±0.012 eV):

{"isomer": "O=S(=O)(NC1CCCC1)[C@H]1NCC[C@@H]2COC[C@H]21", "delta_h_relative_to_the_lowest_isomer_listed_ev": 0.129}
{"isomer": "O=S(=O)(NC1CCCC1)[C@H]1NCC[C@H]2COC[C@H]21", "delta_h_relative_to_the_lowest_isomer_listed_ev": 0.058}
{"isomer": "O=S(=O)(NC1CCCC1)[C@H]1NCC[C@H]2COC[C@@H]21", "delta_h_relative_to_the_lowest_isomer_listed_ev": 0.012}
{"isomer": "O=S(=O)(NC1CCCC1)[C@H]1NCC[C@@H]2COC[C@@H]21", "delta_h_relative_to_the_lowest_isomer_listed_ev": 0.000}

C13H16O2S (±0.011 eV):

{"isomer": "COc1ccc(/C=C(/C2CC2)[S@](C)=O)cc1", "delta_h_relative_to_the_lowest_isomer_listed_ev": 0.168}
{"isomer": "COc1ccc(/C=C(\\C2CC2)[S@](C)=O)cc1", "delta_h_relative_to_the_lowest_isomer_listed_ev": 0.000}

C14H27BO4 (±0.013 eV):

{"isomer": "OB(O)[C@H](CC1CCCCCC1)C[C@@H]1CCO[C@@H]1O", "delta_h_relative_to_the_lowest_isomer_listed_ev": 0.203}
{"isomer": "OB(O)[C@H](CC1CCCCCC1)C[C@H]1CCO[C@@H]1O", "delta_h_relative_to_the_lowest_isomer_listed_ev": 0.139}
{"isomer": "OB(O)[C@H](CC1CCCCCC1)C[C@@H]1CCO[C@H]1O", "delta_h_relative_to_the_lowest_isomer_listed_ev": 0.030}
{"isomer": "OB(O)[C@H](CC1CCCCCC1)C[C@H]1CCO[C@H]1O", "delta_h_relative_to_the_lowest_isomer_listed_ev": 0.000}

C8H11BrN4O (±0.03 eV):

{"isomer": "CO/N=C(\\c1ccnnc1Br)N(C)C", "delta_h_relative_to_the_lowest_isomer_listed_ev": 4.432}
{"isomer": "CC(C)(CC#CCO)n1nnc(Br)n1", "delta_h_relative_to_the_lowest_isomer_listed_ev": 4.039}
{"isomer": "NNc1cncc(Br)c1NCCC=O", "delta_h_relative_to_the_lowest_isomer_listed_ev": 2.439}
{"isomer": "N[C@H]1N[C@H](NO)Nc2cccc(Br)c21", "delta_h_relative_to_the_lowest_isomer_listed_ev": 2.337}
{"isomer": "NCCc1c(C(N)=O)cc(Br)nc1N", "delta_h_relative_to_the_lowest_isomer_listed_ev": 0.000}

C6H7NO5 (±0.01 eV):

{"isomer": "COC(=O)CC(=O)/C=C\\[N+](=O)[O-]", "delta_h_relative_to_the_lowest_isomer_listed_ev": 0.079}
{"isomer": "COC(=O)CC(=O)/C=C/[N+](=O)[O-]", "delta_h_relative_to_the_lowest_isomer_listed_ev": 0.000}

C10H11NO (±0.02 eV):

{"isomer": "C/C(=C\\c1ccncc1)[C@H]1CO1", "delta_h_relative_to_the_lowest_isomer_listed_ev": 2.035}
{"isomer": "Nc1ccc(CC=C=CO)cc1", "delta_h_relative_to_the_lowest_isomer_listed_ev": 1.939}
{"isomer": "Nc1ccc(C=C=CCO)cc1", "delta_h_relative_to_the_lowest_isomer_listed_ev": 1.807}
{"isomer": "C=CC/C(O)=C/c1ccncc1", "delta_h_relative_to_the_lowest_isomer_listed_ev": 1.327}
{"isomer": "C=C/C=C(\\O)Cc1ccncc1", "delta_h_relative_to_the_lowest_isomer_listed_ev": 1.299}
{"isomer": "C/C(=C\\c1ccccc1)C(N)=O", "delta_h_relative_to_the_lowest_isomer_listed_ev": 0.000}

C10H11BO4 (±0.011 eV):

{"isomer": "O=C(/C=C\\[C@H](O)c1ccccc1)B(O)O", "delta_h_relative_to_the_lowest_isomer_listed_ev": 0.093}
{"isomer": "O=C(/C=C/[C@H](O)c1ccccc1)B(O)O", "delta_h_relative_to_the_lowest_isomer_listed_ev": 0.000}